## Computed conformers (isolated molecules, atoms numbered as in the SMILES, hydrogens last, machine-learned potential, ±0.4 kJ/mol)

### CN[C@@H]1CC[C@@H]2CC[C@H](S(=O)(=O)c3ccccn3)[C@@H]21

conformer	shape	ΔE (kJ/mol)
1	C1-N2-C3-C4 -67°; C8-C9-S10-O11 -179°; C9-S10-C13-C14 -130°; hydrogen bond N2-H···O12 2.02 Å	0.0
2	C1-N2-C3-C4 -66°; C8-C9-S10-O11 69°; C9-S10-C13-C14 132°; hydrogen bond N2-H···O12 2.01 Å	1.5
3	C1-N2-C3-C4 -65°; C8-C9-S10-O11 -72°; C9-S10-C13-C14 -118°; hydrogen bond N2-H···O11 2.03 Å	5.5
4	C1-N2-C3-C4 -70°; C8-C9-S10-O11 -119°; C9-S10-C13-C14 107°; hydrogen bond N2-H···N18 2.22 Å	12.6

### C[S@@](=O)[C@@H](NF)C(=O)O

conformer	shape	ΔE (kJ/mol)
1	C1-S2-C4-N5 68°; S2-C4-N5-F6 61°; S2-C4-C7-O8 -149°; C4-C7-O9-H15 -4°; hydrogen bond O9-H···O3 1.73 Å	0.0
2	C1-S2-C4-N5 -75°; S2-C4-N5-F6 -140°; S2-C4-C7-O8 63°; C4-C7-O9-H15 -2°; hydrogen bond N5-H···O3 2.05 Å	1.7
3	C1-S2-C4-N5 -170°; S2-C4-N5-F6 -60°; S2-C4-C7-O8 131°; C4-C7-O9-H15 15°; hydrogen bond O9-H···O3 1.72 Å	1.9
4	C1-S2-C4-N5 -154°; S2-C4-N5-F6 -62°; S2-C4-C7-O8 94°; C4-C7-O9-H15 179°; hydrogen bond N5-H···O3 2.26 Å	6.4
5	C1-S2-C4-N5 151°; S2-C4-N5-F6 71°; S2-C4-C7-O8 173°; C4-C7-O9-H15 -10°; hydrogen bond O9-H···O3 1.63 Å	7.9

### C=C[C@@H](N/C=C/C#N)c1ccco1

conformer	shape	ΔE (kJ/mol)
1	C1-C2-C3-N4 -6°; C2-C3-N4-C5 -83°; C3-N4-C5-C6 14°; C2-C3-C9-C10 -21°	0.0
2	C1-C2-C3-N4 -127°; C2-C3-N4-C5 -168°; C3-N4-C5-C6 10°; C2-C3-C9-C10 103°	1.8
3	C1-C2-C3-N4 132°; C2-C3-N4-C5 -78°; C3-N4-C5-C6 12°; C2-C3-C9-C10 15°	1.9
4	C1-C2-C3-N4 121°; C2-C3-N4-C5 -162°; C3-N4-C5-C6 -13°; C2-C3-C9-C10 -98°	3.5
5	C1-C2-C3-N4 14°; C2-C3-N4-C5 -166°; C3-N4-C5-C6 11°; C2-C3-C9-C10 114°	4.6